## Isomers, calculated (gas phase, 298.15 K)

### C9H14N2O (±0.9 kJ/mol)

isomer: relative enthalpy (kJ/mol)
CC(=O)N[C@H]1CCC[C@H](C#N)C1: 4
CC(=O)N[C@H]1CCC[C@@H](C#N)C1: 0

### C12H16N2O3Si (±3 kJ/mol)

C[Si](C)(C)/C=N\C(=O)Cc1ccc([N+](=O)[O-])cc1: 17
C[Si](C)(C)C[C@](O)(C#N)c1ccc([N+](=O)[O-])cc1: 0